Conformers (calculated, isolated molecules, atoms numbered as in the SMILES, hydrogens last, from a machine-learned potential, ±0.4 kJ/mol)

CP(C)[C@]12C[C@@H](B(O)O)CC[C@H]1N(C(=O)O)CN2

| conformer | shape | ΔE (kJ/mol) |
| --- | --- | --- |
| 1 | C1-P2-C4-C5 -165°; C5-C6-B7-O8 10°; C6-B7-O8-H28 178°; C6-B7-O9-H29 -178°; C12-N13-C14-O15 9°; P2 on C4 axial; N18 on C4 equatorial; B7 on C6 equatorial; N13 on C12 axial | 0.00 |
| 2 | C1-P2-C4-C5 -178°; C5-C6-B7-O8 -77°; C6-B7-O8-H28 -5°; C6-B7-O9-H29 3°; C12-N13-C14-O15 10°; P2 on C4 axial; N18 on C4 equatorial; B7 on C6 equatorial; N13 on C12 axial | 1.03 |
| 3 | C1-P2-C4-C5 -74°; C5-C6-B7-O8 142°; C6-B7-O8-H28 173°; C6-B7-O9-H29 -173°; C12-N13-C14-O15 2° | 3.26 |
| 4 | C1-P2-C4-C5 -51°; C5-C6-B7-O8 15°; C6-B7-O8-H28 0°; C6-B7-O9-H29 2°; C12-N13-C14-O15 12° | 5.82 |
| 5 | C1-P2-C4-C5 68°; C5-C6-B7-O8 3°; C6-B7-O8-H28 -1°; C6-B7-O9-H29 0°; C12-N13-C14-O15 10° | 11.06 |

CP(C)[C@]12C[C@H](Br)N[C@H](C=O)[C@H]1N[C@H](C(=O)O)[C@H]2C(=O)O

| conformer | shape | ΔE (kJ/mol) |
| --- | --- | --- |
| 1 | C1-P2-C4-C5 -47°; N8-C9-C10-O11 17°; N13-C14-C15-O16 -5°; C14-C15-O17-H37 179°; C14-C18-C19-O20 26°; P2 on C4 equatorial; C18 on C4 axial; Br7 on C6 equatorial; C10 on C9 equatorial; N13 on C12 equatorial | 0.00 |
| 2 | C1-P2-C4-C5 -49°; N8-C9-C10-O11 17°; N13-C14-C15-O16 -164°; C14-C15-O17-H37 179°; C14-C18-C19-O20 22°; P2 on C4 equatorial; C18 on C4 axial; Br7 on C6 equatorial; C10 on C9 equatorial; N13 on C12 equatorial | 5.13 |
| 3 | C1-P2-C4-C5 60°; N8-C9-C10-O11 -170°; N13-C14-C15-O16 -175°; C14-C15-O17-H37 -13°; C14-C18-C19-O20 13°; hydrogen bond O17-H···N13 1.96 Å | 6.09 |
| 4 | C1-P2-C4-C5 55°; N8-C9-C10-O11 -22°; N13-C14-C15-O16 -3°; C14-C15-O17-H37 179°; C14-C18-C19-O20 22°; P2 on C4 equatorial; C18 on C4 axial; Br7 on C6 equatorial; C10 on C9 equatorial; N13 on C12 equatorial | 9.20 |

CP(C)[C@]12C[C@H](Br)N[C@H](C=O)[C@@H]1N[C@@H](C(=O)O)[C@H]2C(=O)O

| conformer | shape | ΔE (kJ/mol) |
| --- | --- | --- |
| 1 | C1-P2-C4-C5 -170°; N8-C9-C10-O11 -3°; N13-C14-C15-O16 -5°; C14-C15-O17-H37 179°; C14-C18-C19-O20 40°; hydrogen bond N13-H···O16 2.23 Å | 0.00 |
| 2 | C1-P2-C4-C5 -164°; N8-C9-C10-O11 164°; N13-C14-C15-O16 -3°; C14-C15-O17-H37 179°; C14-C18-C19-O20 45° | 2.99 |
| 3 | C1-P2-C4-C5 -68°; N8-C9-C10-O11 16°; N13-C14-C15-O16 -8°; C14-C15-O17-H37 179°; C14-C18-C19-O20 35°; hydrogen bond N13-H···O16 2.23 Å | 8.60 |
| 4 | C1-P2-C4-C5 -62°; N8-C9-C10-O11 164°; N13-C14-C15-O16 -178°; C14-C15-O17-H37 -179°; C14-C18-C19-O20 47° | 8.88 |
| 5 | C1-P2-C4-C5 -165°; N8-C9-C10-O11 166°; N13-C14-C15-O16 -2°; C14-C15-O17-H37 178°; C14-C18-C19-O20 -133° | 8.97 |

CP(C)[C@]12C[C@H](Br)N[C@@H](C=O)[C@H]1N[C@@H](C(=O)O)[C@H]2C(=O)O

| conformer | shape | ΔE (kJ/mol) |
| --- | --- | --- |
| 1 | C1-P2-C4-C5 -153°; N8-C9-C10-O11 -15°; N13-C14-C15-O16 20°; C14-C15-O17-H37 -178°; C14-C18-C19-O20 -121°; P2 on C4 axial; C18 on C4 equatorial; Br7 on C6 axial; C10 on C9 equatorial; N13 on C12 axial; hydrogen bond N13-H···O16 2.24 Å | 0.00 |
| 2 | C1-P2-C4-C5 58°; N8-C9-C10-O11 -9°; N13-C14-C15-O16 -8°; C14-C15-O17-H37 179°; C14-C18-C19-O20 -167° | 9.36 |
| 3 | C1-P2-C4-C5 -21°; N8-C9-C10-O11 -163°; N13-C14-C15-O16 14°; C14-C15-O17-H37 -177°; C14-C18-C19-O20 88°; P2 on C4 axial; C18 on C4 equatorial; Br7 on C6 axial; C10 on C9 equatorial; N13 on C12 axial; hydrogen bond N13-H···O16 2.20 Å | 19.21 |
| 4 | C1-P2-C4-C5 -66°; N8-C9-C10-O11 12°; N13-C14-C15-O16 -18°; C14-C15-O17-H37 177°; C14-C18-C19-O20 -152° | 26.20 |

CP(C)[C@]12C[C@H](Br)N[C@@H](C=O)[C@H]1N[C@@H](C(=O)O)[C@@H]2C(=O)O

| conformer | shape | ΔE (kJ/mol) |
| --- | --- | --- |
| 1 | C1-P2-C4-C5 57°; N8-C9-C10-O11 -8°; N13-C14-C15-O16 36°; C14-C15-O17-H37 -178°; C14-C18-C19-O20 -27° | 0.00 |
| 2 | C1-P2-C4-C5 82°; N8-C9-C10-O11 -15°; N13-C14-C15-O16 17°; C14-C15-O17-H37 -178°; C14-C18-C19-O20 132°; P2 on C4 axial; C18 on C4 axial; Br7 on C6 axial; C10 on C9 equatorial; N13 on C12 axial; hydrogen bond N13-H···O16 2.22 Å | 3.71 |
| 3 | C1-P2-C4-C5 -40°; N8-C9-C10-O11 170°; N13-C14-C15-O16 115°; C14-C15-O17-H37 178°; C14-C18-C19-O20 168° | 6.83 |
| 4 | C1-P2-C4-C5 -74°; N8-C9-C10-O11 -8°; N13-C14-C15-O16 -14°; C14-C15-O17-H37 174°; C14-C18-C19-O20 141°; hydrogen bond O21-H···N13 1.96 Å | 19.46 |
| 5 | C1-P2-C4-C5 -17°; N8-C9-C10-O11 0°; N13-C14-C15-O16 2°; C14-C15-O17-H37 -2°; C14-C18-C19-O20 24°; P2 on C4 equatorial; C18 on C4 axial; Br7 on C6 equatorial; C10 on C9 axial; N13 on C12 equatorial; hydrogen bond N13-H···O16 2.23 Å; hydrogen bond O17-H···O20 1.78 Å | 19.70 |

CP(C)[C@]12C[C@H](Cl)CC[C@H]1CCN(C(F)(F)F)[C@H]2C(=O)O

| conformer | shape | ΔE (kJ/mol) |
| --- | --- | --- |
| 1 | C1-P2-C4-C5 -60°; C12-N13-C14-F15 72°; N13-C18-C19-O20 42°; C18-C19-O21-H41 -179° | 0.00 |
| 2 | C1-P2-C4-C5 -163°; C12-N13-C14-F15 -46°; N13-C18-C19-O20 -144°; C18-C19-O21-H41 -177° | 6.69 |
| 3 | C1-P2-C4-C5 60°; C12-N13-C14-F15 168°; N13-C18-C19-O20 -162°; C18-C19-O21-H41 -9°; hydrogen bond O21-H···N13 1.95 Å | 7.38 |
| 4 | C1-P2-C4-C5 -54°; C12-N13-C14-F15 -64°; N13-C18-C19-O20 71°; C18-C19-O21-H41 178°; P2 on C4 axial; C18 on C4 equatorial; Cl7 on C6 axial; C11 on C10 axial; P2 on C4 equatorial; C5 on C4 axial; C9 on C10 equatorial; C14 on N13 equatorial; C19 on C18 equatorial | 7.95 |